**Calculated tautomers (isolated molecules, 298.15 K, machine-learned potential, ±0.7 kcal/mol)**

{"tautomer_a": "CC(O)=NC(O)(O)Cc1ccc(N)cc1", "tautomer_b": "CC(=O)NC(O)(O)Cc1ccc(N)cc1", "delta_h_a_to_b_kcal_per_mol": -11.6, "delta_g_a_to_b_kcal_per_mol": -12.2}
{"tautomer_a": "C=C(O)NC(O)(O)Cc1ccc(N)cc1", "tautomer_b": "CC(=O)NC(O)(O)Cc1ccc(N)cc1", "delta_h_a_to_b_kcal_per_mol": -25.4, "delta_g_a_to_b_kcal_per_mol": -26.3}
{"tautomer_a": "COc1ccc(CN(C)C=CC(=N)O)cc1", "tautomer_b": "COc1ccc(CN(C)C=CC(N)=O)cc1", "delta_h_a_to_b_kcal_per_mol": -11.6, "delta_g_a_to_b_kcal_per_mol": -12.0}
{"tautomer_a": "CC1CCSC1N=C(O)c1ccccc1S(C)(=O)=O", "tautomer_b": "CC1CCSC1NC(=O)c1ccccc1S(C)(=O)=O", "delta_h_a_to_b_kcal_per_mol": -14.5, "delta_g_a_to_b_kcal_per_mol": -14.9}
{"tautomer_a": "CC(C)=C1C=C(Br)C(Br)=C(Cl)N1", "tautomer_b": "CC(C)c1cc(Br)c(Br)c(Cl)n1", "delta_h_a_to_b_kcal_per_mol": -24.8, "delta_g_a_to_b_kcal_per_mol": -23.5}